Calculated positions (Å), displacements from the relaxed shape (Å), forces (kJ/mol/Å, ±0.9) and work on the way back, half of force times distance (kJ/mol), distorted molecules. Atoms in the order of the SMILES, hydrogens last

## CCC[C@](O)(OC)Oc1ccccc1

atom,x (Å),y (Å),z (Å),dx (Å),dy (Å),dz (Å),Fx (kJ/mol/Å),Fy (kJ/mol/Å),Fz (kJ/mol/Å),work (kJ/mol)
C1,-2.225,0.383,3.838,-0.025,-0.020,0.052,40.7,-18.7,-214.8,5.9
C2,-2.058,0.635,2.276,-0.063,0.011,-0.018,208.1,-292.7,154.3,9.6
C3,-0.700,-0.023,1.825,-0.009,-0.026,0.009,39.6,90.0,53.0,1.1
C4,-0.405,0.264,0.334,0.017,0.035,-0.008,-139.4,-89.6,59.3,3.0
O5,-0.239,1.662,0.082,-0.026,0.089,-0.047,39.6,-247.2,381.2,20.5
O6,-1.527,-0.141,-0.424,-0.042,-0.005,0.073,-22.2,-15.4,-142.8,4.7
C7,-1.831,-1.582,-0.507,0.001,-0.071,-0.040,-113.7,217.2,238.2,12.5
O8,0.684,-0.578,0.038,-0.053,-0.031,-0.013,87.6,47.0,-31.8,2.8
C9,1.464,-0.271,-1.075,0.007,-0.037,0.003,-75.9,68.2,84.1,1.4
C10,0.852,-0.160,-2.334,-0.035,-0.015,0.013,305.6,114.2,-35.3,6.4
C11,1.655,0.232,-3.422,-0.046,0.091,0.019,-27.4,-141.5,-44.7,6.2
C12,3.054,0.280,-3.256,-0.014,-0.040,0.025,-140.6,123.8,-275.3,4.9
C13,3.560,0.245,-2.028,-0.069,0.030,-0.016,318.3,-13.7,317.0,13.7
C14,2.803,0.034,-0.849,-0.024,0.089,0.063,40.4,-120.8,-94.7,8.8
H15,-2.248,-0.725,3.946,0.008,-0.065,-0.076,-33.9,86.5,40.5,4.5
H16,-1.366,0.785,4.386,0.007,-0.039,0.027,-15.8,-12.3,-20.7,0.1
H17,-3.111,0.915,4.145,0.008,0.044,0.013,-39.7,-33.3,48.1,0.6
H18,-2.832,0.229,1.647,-0.001,0.030,-0.089,-49.9,-40.2,21.0,1.5
H19,-1.973,1.610,2.004,0.008,-0.080,-0.066,2.8,293.0,-28.2,10.8
H20,-0.686,-1.103,2.112,-0.012,-0.033,0.102,-5.3,62.3,-87.1,5.4
H21,0.208,0.376,2.346,0.054,-0.058,-0.006,-93.4,4.8,-1.4,2.7
H22,-0.317,1.784,-0.814,-0.032,0.050,0.003,-32.7,37.6,-327.2,-1.0
H23,-2.606,-1.704,-1.267,-0.017,-0.056,-0.034,28.7,14.2,13.8,0.9
H24,-2.258,-1.787,0.530,-0.006,0.005,0.030,46.8,-49.1,-140.2,2.4
H25,-0.950,-2.126,-0.701,0.019,0.014,-0.018,82.1,-72.4,-22.4,-0.5
H26,-0.166,-0.187,-2.445,0.007,0.111,0.030,-217.5,-43.6,-8.3,3.3
H27,1.205,0.254,-4.439,-0.051,0.040,-0.015,36.2,26.5,88.4,1.1
H28,3.706,0.541,-4.107,0.013,0.005,0.030,-45.9,-37.6,45.8,-0.3
H29,4.690,0.351,-1.927,-0.002,-0.003,-0.051,-157.4,-8.4,1.2,-0.1
H30,3.307,-0.167,0.119,0.067,-0.041,0.036,-65.9,51.2,-71.0,4.5

Sum of the work: 137.5 kJ/mol. Energy above the relaxed shape: 139.1 kJ/mol

## COC(=O)[C@H]1CC[C@H]([S@](C)=O)C1=O

atom,x (Å),y (Å),z (Å),dx (Å),dy (Å),dz (Å),Fx (kJ/mol/Å),Fy (kJ/mol/Å),Fz (kJ/mol/Å),work (kJ/mol)
C1,-0.160,-4.303,0.064,0.000,0.000,0.000,-3.3,-2.0,0.6,0.0
O2,-0.319,-3.073,-0.657,0.000,0.000,0.000,-0.1,-0.5,-1.9,0.0
C3,-0.143,-1.974,0.081,0.000,0.000,0.000,0.1,1.3,-1.0,0.0
O4,0.124,-1.986,1.257,0.000,0.000,0.000,0.2,0.2,2.7,0.0
C5,-0.350,-0.716,-0.725,0.000,0.000,0.000,0.6,-0.9,-0.8,0.0
C6,-1.609,0.031,-0.251,0.000,0.000,0.000,-0.1,3.0,-2.9,0.0
C7,-1.129,0.906,0.916,0.000,0.000,0.000,-1.8,3.7,-4.6,0.0
C8,0.259,1.365,0.490,0.000,0.000,0.000,34.9,14.7,-0.4,0.0
S9,0.091,2.871,-0.559,0.000,0.000,0.000,17.7,54.1,-43.5,0.0
C10,1.828,3.458,-0.527,0.015,0.105,-0.077,-44.1,-732.5,547.3,59.9
O11,-0.693,3.846,0.231,0.000,0.000,0.000,-10.4,0.0,9.8,0.0
C12,0.792,0.254,-0.399,0.000,0.000,0.000,-3.4,-1.8,0.6,0.0
O13,1.917,0.163,-0.821,0.000,0.000,0.000,2.6,2.4,0.4,0.0
H14,-0.325,-5.088,-0.665,0.000,0.000,0.000,0.4,1.2,1.3,0.0
H15,-0.889,-4.364,0.869,0.000,0.000,0.000,1.6,0.1,-1.4,0.0
H16,0.840,-4.365,0.481,0.000,0.000,0.000,1.1,0.2,0.2,0.0
H17,-0.347,-0.957,-1.784,0.000,0.000,0.000,-0.2,0.4,0.4,0.0
H18,-2.414,-0.642,0.036,0.000,0.000,0.000,-0.4,-0.9,0.9,0.0
H19,-1.973,0.658,-1.066,0.000,0.000,0.000,0.7,-1.5,1.8,0.0
H20,-1.037,0.307,1.820,0.000,0.000,0.000,2.2,1.0,-0.4,0.0
H21,-1.787,1.748,1.116,0.000,0.000,0.000,-1.9,1.6,0.7,0.0
H22,0.940,1.611,1.303,0.000,0.000,0.000,2.2,-2.9,3.1,0.0
H23,1.942,4.225,-1.086,0.000,0.000,0.000,71.5,490.2,-358.8,0.0
H24,2.021,3.607,0.588,0.000,0.000,0.000,-15.5,31.5,-145.6,0.0
H25,2.435,2.527,-0.790,0.000,0.000,0.000,-55.1,137.2,-8.5,0.0

Sum of the work: 59.9 kJ/mol. Energy above the relaxed shape: 54.2 kJ/mol

## CS[C@H]1C[C@H]1[SiH3]

atom,x (Å),y (Å),z (Å),dx (Å),dy (Å),dz (Å),Fx (kJ/mol/Å),Fy (kJ/mol/Å),Fz (kJ/mol/Å),work (kJ/mol)
C1,1.033,-0.919,1.947,0.033,-0.101,-0.111,86.1,-145.5,306.1,8.2
S2,0.247,-1.649,0.416,-0.168,-0.030,-0.138,181.9,86.2,174.5,28.6
C3,0.797,-0.327,-0.614,-0.080,0.054,0.014,848.4,-593.6,149.6,48.9
C4,0.174,-0.347,-1.912,0.043,0.000,0.008,-255.0,-285.5,-329.4,6.8
C5,-0.001,0.662,-0.912,0.050,-0.119,0.009,-636.5,676.9,0.6,56.2
Si6,-1.687,1.023,-0.182,-0.001,0.061,-0.127,82.6,-114.8,283.4,21.5
H7,0.585,-0.014,2.313,0.078,-0.156,0.114,-46.9,84.5,-79.5,13.0
H8,0.564,-1.608,2.828,-0.187,-0.133,-0.060,176.9,97.7,-184.3,17.5
H9,2.301,-0.647,2.139,0.222,0.036,0.115,-352.3,-153.1,-111.4,48.3
H10,1.968,-0.156,-0.668,0.029,0.023,0.008,-234.5,-43.0,63.8,3.6
H11,-0.652,-1.115,-1.872,0.041,-0.077,0.166,75.6,82.4,-69.4,7.4
H12,0.533,-0.136,-2.938,-0.164,0.015,-0.121,30.5,-20.0,116.0,9.7
H13,0.499,1.508,-1.190,0.041,-0.194,-0.014,104.8,240.7,-44.5,20.9
H14,-1.758,1.273,1.356,-0.227,0.201,-0.054,62.0,-41.8,-81.9,9.0
H15,-2.561,-0.118,-0.276,0.013,0.054,0.090,-46.9,-40.8,-56.8,4.0
H16,-2.266,2.249,-0.447,0.057,0.044,0.090,-76.5,169.9,-136.7,4.6

Sum of the work: 308.2 kJ/mol. Energy above the relaxed shape: 302.8 kJ/mol

## C=C(/C=C/c1ccc([N+](=O)[O-])cc1)CCO

atom,x (Å),y (Å),z (Å),dx (Å),dy (Å),dz (Å),Fx (kJ/mol/Å),Fy (kJ/mol/Å),Fz (kJ/mol/Å),work (kJ/mol)
C1,0.820,3.547,1.141,0.000,0.000,0.000,1.8,1.1,1.0,0.0
C2,-0.056,2.580,0.816,0.000,0.000,0.000,1.6,-1.5,-0.6,0.0
C3,0.428,1.217,0.625,0.000,0.000,0.000,-1.2,-1.4,0.7,0.0
C4,-0.336,0.157,0.306,0.000,0.000,0.000,-2.5,0.7,-1.2,0.0
C5,0.134,-1.214,0.109,0.000,0.000,0.000,6.5,-3.4,1.6,0.0
C6,1.449,-1.620,0.377,0.000,0.000,0.000,0.9,3.8,1.6,0.0
C7,1.849,-2.926,0.163,0.000,0.000,0.000,-4.0,4.8,-0.1,0.0
C8,0.922,-3.838,-0.324,0.000,0.000,0.000,-19.0,-27.3,-12.9,0.0
N9,1.344,-5.222,-0.559,0.000,0.000,0.000,-8.2,-5.9,-3.1,0.0
O10,0.514,-5.999,-1.008,0.000,0.000,0.000,9.8,-8.2,0.8,0.0
O11,2.500,-5.515,-0.292,0.000,0.000,0.000,4.5,0.7,1.3,0.0
C12,-0.389,-3.481,-0.592,0.000,0.000,0.000,-275.1,-274.1,-143.5,0.0
C13,-0.772,-2.168,-0.369,0.000,0.000,0.000,-24.5,-11.9,-10.2,0.0
C14,-1.506,2.903,0.587,0.000,0.000,0.000,-3.0,-0.8,-3.1,0.0
C15,-1.823,3.047,-0.902,0.000,0.000,0.000,1.8,0.5,1.4,0.0
O16,-1.131,4.134,-1.486,0.000,0.000,0.000,-1.1,-0.1,-0.3,0.0
H17,1.872,3.330,1.270,0.000,0.000,0.000,-0.9,-0.5,-0.3,0.0
H18,0.495,4.566,1.300,0.000,0.000,0.000,0.0,0.3,0.0,0.0
H19,1.496,1.084,0.759,0.000,0.000,0.000,0.9,0.7,-0.1,0.0
H20,-1.399,0.300,0.157,0.000,0.000,0.000,0.2,-0.2,0.5,0.0
H21,2.167,-0.912,0.765,0.000,0.000,0.000,-0.1,-0.7,-0.6,0.0
H22,2.858,-3.250,0.366,0.000,0.000,0.000,-0.9,-1.5,-0.5,0.0
H23,-1.287,-4.441,-1.077,-0.208,-0.221,-0.112,309.5,323.1,165.3,77.1
H24,-1.792,-1.871,-0.574,0.000,0.000,0.000,2.3,1.1,0.9,0.0
H25,-1.748,3.845,1.077,0.000,0.000,0.000,0.0,1.0,0.9,0.0
H26,-2.147,2.133,1.018,0.000,0.000,0.000,-0.1,-0.8,0.4,0.0
H27,-1.595,2.117,-1.431,0.000,0.000,0.000,-0.4,0.6,0.2,0.0
H28,-2.881,3.261,-1.033,0.000,0.000,0.000,0.2,0.0,0.1,0.0
H29,-0.195,4.015,-1.304,0.000,0.000,0.000,0.8,-0.1,-0.2,0.0

Sum of the work: 77.1 kJ/mol. Energy above the relaxed shape: 103.2 kJ/mol